## Calculated acidities (gas phase, 298.15 K, ±0.4 kcal/mol)

### Nc1c[nH]c(F)n1

| ion formed | atom | deprotonation enthalpy (kcal/mol) |
| --- | --- | --- |
| Nc1c[n-]c(F)n1 | N | 341.3 |
| [NH-]c1c[nH]c(F)n1 | N | 372.1 |

### Oc1cncc(Br)c1

| ion formed | atom | deprotonation enthalpy (kcal/mol) |
| --- | --- | --- |
| [O-]c1cncc(Br)c1 | O | 334.7 |

### C=C(C)C=NN

| ion formed | atom | deprotonation enthalpy (kcal/mol) |
| --- | --- | --- |
| C=C(C)C=N[NH-] | N | 364.4 |

### OCC=CCS

| ion formed | atom | deprotonation enthalpy (kcal/mol) |
| --- | --- | --- |
| OCC=CC[S-] | S | 343.9 |
| [O-]CC=CCS | O | 369.1 |